Acidities (calculated, gas phase, 298.15 K, ±1.7 kJ/mol)

O=C([SiH3])C[SiH3]

ion formed	atom	deprotonation enthalpy (kJ/mol)
O=C([SiH3])[CH-][SiH3]	C	1438

O=CC(=O)CCl

ion formed	atom	deprotonation enthalpy (kJ/mol)
O=CC(=O)[CH-]Cl	C	1425